Computed bond lengths and angles (isolated molecules, atoms numbered as in the SMILES, hydrogens last)

C#CC[C@H](O)/C=C\C(=O)c1ccc(OC)cc1

bond	length (Å)
C1#C2	1.205
C2-C3	1.460
C3-C4	1.523
C4-O5	1.414
C4-C6	1.510
C6=C7	1.340
C7-C8	1.481
C8=O9	1.227
C8-C10	1.481
C10:C11	1.392
C11:C12	1.392
C12:C13	1.393
C13-O14	1.352
O14-C15	1.417
C13:C16	1.401
C16:C17	1.377
C17:C10	1.402
C1-H18	1.061
C3-H19	1.091
C3-H20	1.089
C4-H21	1.094
O5-H22	0.967
C6-H23	1.085
C7-H24	1.081
C11-H25	1.081
C12-H26	1.078
C15-H27	1.091
C15-H28	1.091
C15-H29	1.084
C16-H30	1.080
C17-H31	1.080

angle	value (degrees)
C1-C2-C3	178.1
C2-C3-C4	112.1
C3-C4-O5	106.2
C3-C4-C6	111.3
O5-C4-C6	111.1
C4-C6-C7	125.4
C6-C7-C8	123.6
C7-C8-O9	121.2
C7-C8-C10	118.6
O9-C8-C10	120.2
C8-C10-C11	122.6
C8-C10-C17	118.6
C11-C10-C17	118.8
C10-C11-C12	121.1

N#CCCOC(=O)/C=C/F

bond	length (Å)
N1#C2	1.156
C2-C3	1.462
C3-C4	1.522
C4-O5	1.429
O5-C6	1.348
C6=O7	1.207
C6-C8	1.470
C8=C9	1.328
C9-F10	1.328
C3-H11	1.088
C3-H12	1.090
C4-H13	1.085
C4-H14	1.087
C8-H15	1.078
C9-H16	1.080

angle	value (degrees)
N1-C2-C3	179.3
C2-C3-C4	111.9
C3-C4-O5	111.4
C4-O5-C6	115.2
O5-C6-O7	123.5
O5-C6-C8	110.5
O7-C6-C8	126.0
C6-C8-C9	118.3
C8-C9-F10	121.5

COC(=O)[C@H]1NC[C@H]2C[C@H]2[C@@H]1O

bond	length (Å)
C1-O2	1.435
O2-C3	1.337
C3=O4	1.208
C3-C5	1.511
C5-N6	1.451
N6-C7	1.459
C7-C8	1.507
C8-C9	1.500
C9-C10	1.504
C10-C11	1.514
C11-O12	1.415
C11-C5	1.529
C10-C8	1.508
C1-H13	1.086
C1-H14	1.083
C1-H15	1.086
C5-H16	1.104
N6-H17	1.009
C7-H18	1.100
C7-H19	1.090
C8-H20	1.081
C9-H21	1.081
C9-H22	1.079
C10-H23	1.080
C11-H24	1.095
O12-H25	0.963

angle	value (degrees)
C1-O2-C3	114.6
O2-C3-O4	123.1
O2-C3-C5	112.7
O4-C3-C5	124.1
C3-C5-N6	112.3
C3-C5-C11	110.1
N6-C5-C11	109.4
C5-N6-C7	110.1
N6-C7-C8	110.1
C7-C8-C9	119.4
C7-C8-C10	118.5
C9-C8-C10	60.0
C8-C9-C10	60.3
C9-C10-C11	120.0

C[S@](=O)CCc1ccc(C#N)cc1

bond	length (Å)
C1-S2	1.794
S2=O3	1.485
S2-C4	1.812
C4-C5	1.528
C5-C6	1.504
C6:C7	1.395
C7:C8	1.388
C8:C9	1.395
C9-C10	1.434
C10#N11	1.158
C9:C12	1.396
C12:C13	1.386
C13:C6	1.396
C1-H14	1.089
C1-H15	1.088
C1-H16	1.087
C4-H17	1.092
C4-H18	1.091
C5-H19	1.090
C5-H20	1.089
C7-H21	1.082
C8-H22	1.080
C12-H23	1.080
C13-H24	1.083

angle	value (degrees)
C1-S2-O3	107.1
C1-S2-C4	96.0
O3-S2-C4	105.8
S2-C4-C5	109.6
C4-C5-C6	112.8
C5-C6-C7	120.5
C5-C6-C13	120.5
C7-C6-C13	119.0
C6-C7-C8	120.7
C7-C8-C9	119.8
C8-C9-C10	120.0
C8-C9-C12	120.1
C10-C9-C12	119.9
C9-C10-N11	179.8

O=[N+]([O-])c1ccc(Cl)nc1

bond	length (Å)
O1=N2	1.222
N2-O3	1.221
N2-C4	1.463
C4:C5	1.387
C5:C6	1.382
C6:C7	1.395
C7-Cl8	1.724
C7:N9	1.321
N9:C10	1.335
C10:C4	1.384
C5-H11	1.079
C6-H12	1.078
C10-H13	1.079

angle	value (degrees)
O1-N2-O3	125.3
O1-N2-C4	117.3
O3-N2-C4	117.4
N2-C4-C5	119.6
N2-C4-C10	119.5
C5-C4-C10	120.8
C4-C5-C6	117.5
C5-C6-C7	117.7
C6-C7-Cl8	118.4
C6-C7-N9	125.0
Cl8-C7-N9	116.5
C7-N9-C10	117.2
N9-C10-C4	121.8